Calculated heats of reaction (isolated molecules, 298.15 K, machine-learned potential, ±2 kJ/mol):

reaction	heat of reaction (kJ/mol)	ΔG (kJ/mol)	log10 K
CS(=O)(=O)COCF + chlorine (ClCl) -> O=S(=O)(CCl)COCF + hydrogen chloride (Cl)	-85	-82	14.3
FC=C=CCCl + water (O) -> OC(F)C=CCCl	-139	-91	15.9
N#Cc1ncncn1 + chlorine (ClCl) -> N#Cc1ncnc(Cl)n1 + hydrogen chloride (Cl)	-120	-120	21.0
CCCC(CN)CO -> C=C(CN)CCC + water (O)	38	-12	2.1
C#CC1CC1OC + chlorine (ClCl) -> C#CC1C(Cl)C1OC + hydrogen chloride (Cl)	-110	-108	18.8
CS(=O)C[SiH2]CN + chlorine (ClCl) -> CS(=O)C[SiH2]C(N)Cl + hydrogen chloride (Cl)	-141	-140	24.4
COCC(N)CBr + chlorine (ClCl) -> COCC(N)(Cl)CBr + hydrogen chloride (Cl)	-138	-136	23.8
NCC1(Br)CCC1 -> NCC1=CCC1 + hydrogen bromide (Br)	98	49	-8.6
CS(=O)C#CCF + chlorine (ClCl) -> CS(=O)C#CC(F)Cl + hydrogen chloride (Cl)	-111	-108	18.9
CC(C)(CO)S(C)(=O)=O + chlorine (ClCl) -> CC(C)(CO)S(=O)(=O)CCl + hydrogen chloride (Cl)	-91	-88	15.4
CC(O)C(O)CCl -> CC(O)C(=O)CCl + hydrogen ([H][H])	79	41	-7.1
C=CN(O)C(=O)O + 1,3-butadiene (C=CC=C) -> O=C(O)N(O)C1CC=CCC1	-160	-98	17.2